Geometry (computed, gas phase, Å, at the energy minimum):

25
C8H8Br2F3NO2S
C 2.23 0.42 -2.21
H -0.35 1.55 -0.55
Br 1.61 -2.38 -2.07
H -0.88 -2.74 1.92
H -2.19 -2.10 1.17
C -0.12 -0.26 -2.52
Br 2.46 -0.65 0.78
H 0.84 1.72 0.76
C 1.10 -0.52 -1.77
H 2.22 0.54 -3.29
S 1.87 2.01 -1.40
C 0.67 1.32 -0.23
F -2.20 0.40 3.56
C -1.11 -0.01 -3.15
H -1.99 0.20 -3.71
C -0.70 -0.81 1.46
O -1.53 0.35 1.42
O -0.22 -0.97 0.14
C -1.63 1.07 2.56
H 3.19 0.03 -1.88
N -1.47 -1.92 1.85
H 0.14 -0.66 2.14
C 0.85 -0.20 -0.28
F -2.35 2.14 2.30
F -0.43 1.47 3.00

Structure: C#C[C@@]1(Br)CSC[C@@]1(Br)O[C@H](N)OC(F)(F)F